## Calculated reaction enthalpies from bond strengths (isolated molecules, 298.15 K, bond dissociation enthalpies in kcal/mol, ±0.6 kcal/mol)

COc1oc(NC(C)=O)cc1[N+](=O)[O-] + hydrogen ([H][H]) → COc1oc(N)cc1[N+](=O)[O-] + acetaldehyde (CC=O): ΔH 6.7 kcal/mol
  broken: N-C in COc1oc(NC(C)=O)cc1[N+](=O)[O-] 69.0, H-H in hydrogen ([H][H]) 104.1
  formed: N-H in COc1oc(N)cc1[N+](=O)[O-] 77.3, C-H in acetaldehyde (CC=O) 89.1

COc1oc(O)cc1[N+](=O)[O-] + chlorine (ClCl) → O=[N+]([O-])c1cc(O)oc1OCCl + hydrogen chloride (Cl): ΔH -29.9 kcal/mol
  broken: C-H in COc1oc(O)cc1[N+](=O)[O-] 99.6, Cl-Cl in chlorine (ClCl) 57.8
  formed: C-Cl in O=[N+]([O-])c1cc(O)oc1OCCl 84.3, H-Cl in hydrogen chloride (Cl) 103.0